Tautomers (computed, gas phase, 298.15 K, ±0.02 eV)

tautomer A	tautomer B	ΔH (A to B) (eV)	ΔG (A to B) (eV)	B at equilibrium (%)
O=[N+]([O-])C1=CN=CC(=S)C1	O=[N+]([O-])c1cncc(S)c1	-1.156	-1.158	>99
O=C1COC(c2ccccc2)=N1	Oc1coc(-c2ccccc2)n1	0.285	0.284	<1